Deprotonation enthalpies of CC(=O)CC=Cc1cccc(CO)c1, computed (gas phase, 298.15 K, ±0.6 kcal/mol)

| ion formed | atom | deprotonation enthalpy (kcal/mol) |
| --- | --- | --- |
| CC(=O)[CH-]C=Cc1cccc(CO)c1 | C | 341.9 |
| [CH2-]C(=O)CC=Cc1cccc(CO)c1 | C | 352.3 |
| CC(=O)CC=Cc1cccc(C[O-])c1 | O | 365.4 |